## Bond strengths of [SiH3]C=CP (computed, isolated molecules, 298.15 K, machine-learned potential, ±0.4 kcal/mol)

| bond | radicals formed | bond dissociation enthalpy (kcal/mol) |
| --- | --- | --- |
| C-Si | [SiH3] + [CH]=CP | 95.4 |
| C-P | [CH]=C[SiH3] + [PH2] | 78.7 |
| Si-H | [SiH2]C=CP + hydrogen atom, [H] | 90.1 |
| C-H | [SiH3][C]=CP + hydrogen atom, [H] | 101.2 |
| C-H | [SiH3]C=[C]P + hydrogen atom, [H] | 101.0 |
| P-H | [SiH3]C=C[PH] + hydrogen atom, [H] | 76.1 |